Conformers, calculated (gas phase, atoms numbered as in the SMILES, hydrogens last, from a machine-learned potential, ±0.4 kJ/mol):

C1CC[C@H]2[C@H](C1)CS[C@H]1CCOCC[C@H]21

conformer: shape | ΔE (kJ/mol)
1: differs in other angles | 0.00
2: differs in other angles | 10.96
3: differs in other angles | 13.16

C1CC[C@H]2[C@H](C1)CS[C@@H]1CCOCC[C@H]21

1: C15 on C4 equatorial; C7 on C5 equatorial; C3 on C4 equatorial; C6 on C5 equatorial; C10 on C9 axial; C14 on C15 equatorial | 0.00
2: differs in other angles | 10.44
3: differs in other angles | 22.98
4: differs in other angles | 33.05

C1CC[C@H]2[C@H](C1)CS[C@@H]1CCOCC[C@@H]21

1: differs in other angles | 0.00
2: differs in other angles | 3.24
3: differs in other angles | 6.34
4: differs in other angles | 21.83